## Conformers (computed, gas phase, atoms numbered as in the SMILES, hydrogens last, ±0.4 kJ/mol)

### CN(C)[C@@H]1CC[C@@H](c2ccc(N)cc2)CC1

conformer	shape	ΔE (kJ/mol)
1	C1-N2-C4-C5 -58°; C6-C7-C8-C9 -116°; C10-C11-N12-H31 -156°; N2 on C4 equatorial; C8 on C7 equatorial	0.00
2	C1-N2-C4-C5 175°; C6-C7-C8-C9 -142°; C10-C11-N12-H31 155°	25.97
3	C1-N2-C4-C5 -52°; C6-C7-C8-C9 81°; C10-C11-N12-H31 -156°	26.02
4	C1-N2-C4-C5 -160°; C6-C7-C8-C9 54°; C10-C11-N12-H31 -28°	27.28
5	C1-N2-C4-C5 62°; C6-C7-C8-C9 -130°; C10-C11-N12-H31 155°	28.92

### CN(C)[C@@H]1CC[C@H](c2ccco2)CC1

conformer	shape	ΔE (kJ/mol)
1	C1-N2-C4-C5 72°; C6-C7-C8-C9 10°; N2 on C4 equatorial; C8 on C7 axial	0.00
2	C1-N2-C4-C5 -70°; C6-C7-C8-C9 10°; N2 on C4 equatorial; C8 on C7 axial	0.20
3	C1-N2-C4-C5 72°; C6-C7-C8-C9 119°; N2 on C4 equatorial; C8 on C7 axial	4.76
4	C1-N2-C4-C5 -180°; C6-C7-C8-C9 117°; N2 on C4 equatorial; C8 on C7 axial	6.37
5	C1-N2-C4-C5 72°; C6-C7-C8-C9 -58°; N2 on C4 equatorial; C8 on C7 axial	7.54